**Conformers (calculated, gas phase, atoms numbered as in the SMILES, hydrogens last, machine-learned potential, ±0.1 kcal/mol)**

C1CS[C@@H]2[C@@H](C1)C[C@H]1CCN[C@@H]12:

| conformer | shape | ΔE (kcal/mol) |
| --- | --- | --- |
| 1 | C12 on C4 equatorial; C7 on C5 equatorial | 0.00 |
| 2 | differs in other angles | 2.26 |
| 3 | differs in other angles | 3.03 |

C1CS[C@@H]2[C@@H](C1)CC[C@H]1CCC[C@@H]12:

| conformer | shape | ΔE (kcal/mol) |
| --- | --- | --- |
| 1 | differs in other angles | 0.00 |
| 2 | differs in other angles | 3.29 |

C1CS[C@@H]2[C@H](C1)CC[C@@H]1CCC[C@@H]12:

| conformer | shape | ΔE (kcal/mol) |
| --- | --- | --- |
| 1 | differs in other angles | 0.00 |
| 2 | differs in other angles | 0.68 |
| 3 | differs in other angles | 1.13 |
| 4 | differs in other angles | 1.52 |

C1CS[C@@H]2[C@@H](C1)CC[C@@H]1CCSC[C@H]12:

| conformer | shape | ΔE (kcal/mol) |
| --- | --- | --- |
| 1 | differs in other angles | 0.00 |
| 2 | differs in other angles | 1.14 |
| 3 | differs in other angles | 6.40 |